Deprotonation enthalpies, computed (gas phase, 298.15 K, machine-learned potential, ±0.5 kcal/mol)

C#Cc1ccc(Br)s1

ion formed	atom	deprotonation enthalpy (kcal/mol)
[C-]#Cc1ccc(Br)s1	C	363.4

C#Cc1ccc(C=C)s1

ion formed	atom	deprotonation enthalpy (kcal/mol)
[C-]#Cc1ccc(C=C)s1	C	365.3

C#Cc1ccc(CC)s1

ion formed	atom	deprotonation enthalpy (kcal/mol)
[C-]#Cc1ccc(CC)s1	C	369.1

C#Cc1ccc(CN)s1

ion formed	atom	deprotonation enthalpy (kcal/mol)
[C-]#Cc1ccc(CN)s1	C	366.7
C#Cc1ccc(C[NH-])s1	N	384.8